Conformers (calculated, gas phase, atoms numbered as in the SMILES, hydrogens last, ±0.1 kcal/mol)

C=CO[C@@H]([SiH3])/C=C\c1ccc([N+](=O)[O-])cc1

conformer: shape | ΔE (kcal/mol)
1: C1-C2-O3-C4 0°; C2-O3-C4-Si5 164°; O3-C4-C6-C7 137°; C6-C7-C8-C9 -140°; C10-C11-N12-O13 0° | 0.00
2: C1-C2-O3-C4 171°; C2-O3-C4-Si5 169°; O3-C4-C6-C7 136°; C6-C7-C8-C9 39°; C10-C11-N12-O13 0° | 1.80
3: C1-C2-O3-C4 -1°; C2-O3-C4-Si5 85°; O3-C4-C6-C7 133°; C6-C7-C8-C9 130°; C10-C11-N12-O13 179° | 2.37
4: C1-C2-O3-C4 171°; C2-O3-C4-Si5 166°; O3-C4-C6-C7 -16°; C6-C7-C8-C9 136°; C10-C11-N12-O13 -179° | 2.58
5: C1-C2-O3-C4 -1°; C2-O3-C4-Si5 82°; O3-C4-C6-C7 -17°; C6-C7-C8-C9 -46°; C10-C11-N12-O13 -179° | 4.01

C=COC/C=C/C#CC

1: C1-C2-O3-C4 0°; C2-O3-C4-C5 -180°; O3-C4-C5-C6 0° | 0.00
2: C1-C2-O3-C4 -7°; C2-O3-C4-C5 83°; O3-C4-C5-C6 3° | 0.76
3: C1-C2-O3-C4 1°; C2-O3-C4-C5 -77°; O3-C4-C5-C6 135° | 0.87
4: C1-C2-O3-C4 -1°; C2-O3-C4-C5 80°; O3-C4-C5-C6 122° | 1.10
5: C1-C2-O3-C4 -172°; C2-O3-C4-C5 -178°; O3-C4-C5-C6 1° | 2.23

C=COC/C=C\C#CC

1: C1-C2-O3-C4 0°; C2-O3-C4-C5 179°; O3-C4-C5-C6 135° | 0.00
2: C1-C2-O3-C4 0°; C2-O3-C4-C5 -179°; O3-C4-C5-C6 -134° | 0.01
3: C1-C2-O3-C4 -1°; C2-O3-C4-C5 78°; O3-C4-C5-C6 148° | 0.89
4: C1-C2-O3-C4 174°; C2-O3-C4-C5 -71°; O3-C4-C5-C6 118° | 1.44
5: C1-C2-O3-C4 174°; C2-O3-C4-C5 -70°; O3-C4-C5-C6 122° | 1.46

C=COC/C=C/C#N

1: C1-C2-O3-C4 0°; C2-O3-C4-C5 180°; O3-C4-C5-C6 0° | 0.00
2: C1-C2-O3-C4 -6°; C2-O3-C4-C5 83°; O3-C4-C5-C6 2° | 0.89
3: C1-C2-O3-C4 0°; C2-O3-C4-C5 178°; O3-C4-C5-C6 128° | 1.20
4: C1-C2-O3-C4 -2°; C2-O3-C4-C5 76°; O3-C4-C5-C6 -141° | 1.90
5: C1-C2-O3-C4 170°; C2-O3-C4-C5 177°; O3-C4-C5-C6 0° | 2.27

C=COC/C=C\C#N

1: C1-C2-O3-C4 0°; C2-O3-C4-C5 -180°; O3-C4-C5-C6 142° | 0.00
2: C1-C2-O3-C4 -1°; C2-O3-C4-C5 -77°; O3-C4-C5-C6 139° | 0.24
3: C1-C2-O3-C4 -1°; C2-O3-C4-C5 79°; O3-C4-C5-C6 145° | 0.94
4: C1-C2-O3-C4 1°; C2-O3-C4-C5 180°; O3-C4-C5-C6 0° | 2.01

C=COC/C=C/C(=C)C

1: C1-C2-O3-C4 1°; C2-O3-C4-C5 178°; O3-C4-C5-C6 124°; C5-C6-C7-C8 -180° | 0.00
2: C1-C2-O3-C4 0°; C2-O3-C4-C5 -180°; O3-C4-C5-C6 0°; C5-C6-C7-C8 180° | 0.17
3: C1-C2-O3-C4 0°; C2-O3-C4-C5 -76°; O3-C4-C5-C6 133°; C5-C6-C7-C8 180° | 0.67
4: C1-C2-O3-C4 -6°; C2-O3-C4-C5 82°; O3-C4-C5-C6 3°; C5-C6-C7-C8 180° | 0.84
5: C1-C2-O3-C4 -174°; C2-O3-C4-C5 70°; O3-C4-C5-C6 -124°; C5-C6-C7-C8 180° | 1.65